Enthalpies of isomers, calculated (gas phase, 298.15 K)

C17H24ClN3 (±0.013 eV)

| isomer | ΔH relative to the lowest isomer listed (eV) |
| --- | --- |
| CC[C@]12CCCC[C@H]1C[C@H](/C=C\c1ncc(Cl)nn1)CC2 | 0.122 |
| CC[C@]12CCCC[C@@H]1C[C@H](/C=C\c1ncc(Cl)nn1)CC2 | 0.099 |
| CC[C@]12CCCC[C@H]1C[C@@H](/C=C/c1ncc(Cl)nn1)CC2 | 0.032 |
| CC[C@]12CCCC[C@@H]1C[C@H](/C=C/c1ncc(Cl)nn1)CC2 | 0.000 |

C7H7N3OS (±0.01 eV)

| isomer | ΔH relative to the lowest isomer listed (eV) |
| --- | --- |
| c1nnnc2c1O[C@H]1SCC[C@H]21 | 0.844 |
| c1nnnc2c1O[C@H]1SCC[C@@H]21 | 0.000 |

C6H6F3NO2 (±0.01 eV)

| isomer | ΔH relative to the lowest isomer listed (eV) |
| --- | --- |
| NC(=O)/C=C\C(=O)CC(F)(F)F | 0.092 |
| NC(=O)/C=C/C(=O)CC(F)(F)F | 0.000 |

C11H13BN2O3 (±0.03 eV)

| isomer | ΔH relative to the lowest isomer listed (eV) |
| --- | --- |
| COB(OC#N)c1occ(C(C)(C)C)c1C#N | 2.527 |
| CN(Cc1ccc(C#N)cc1)C(=O)CB(O)O | 0.000 |

C7H11N5O6S (±0.013 eV)

| isomer | ΔH relative to the lowest isomer listed (eV) |
| --- | --- |
| O=[N+]([O-])[C@H]1CC[C@@H](NS(=O)(=O)c2ncno2)OCN1 | 0.089 |
| O=[N+]([O-])[C@H]1CC[C@H](NS(=O)(=O)c2ncno2)OCN1 | 0.000 |

C10H19O2P (±0.02 eV)

| isomer | ΔH relative to the lowest isomer listed (eV) |
| --- | --- |
| C=C[C@H](COC)OC/C=C/P(C)C | 2.864 |
| C[C@H](CC1CC1)OC(=O)CP(C)C | 0.857 |
| C=C(C)C[C@H](C)OC(=O)CP(C)C | 0.465 |
| COC(=O)[C@@H]1CC[C@@H](P(C)C)CC1 | 0.000 |

C8H11ClFNO3S2 (±0.011 eV)

| isomer | ΔH relative to the lowest isomer listed (eV) |
| --- | --- |
| O=C(O)[C@]12NCO[C@]1(S)CS[C@H](Cl)C[C@@H]2F | 0.104 |
| O=C(O)[C@]12NCO[C@]1(S)CS[C@@H](Cl)C[C@H]2F | 0.058 |
| O=C(O)[C@]12NCO[C@@]1(S)CS[C@H](Cl)C[C@@H]2F | 0.029 |
| O=C(O)[C@]12NCO[C@]1(S)CS[C@@H](Cl)C[C@@H]2F | 0.000 |

C3H8NOP (±0.007 eV)

| isomer | ΔH relative to the lowest isomer listed (eV) |
| --- | --- |
| NC[P@H][C@@H]1CO1 | 0.005 |
| NC[P@H][C@H]1CO1 | 0.000 |